**Calculated electron affinities of radicals (gas phase, 298.15 K, ±1.9 kJ/mol)**

radical,anion,electron affinity (kJ/mol)
N#CCC(=O)[C]1CC1,N#CCC(=O)[C-]1CC1,217
N#C[CH]C(=O)C1CC1,N#C[CH-]C(=O)C1CC1,278